**Enthalpies of isomers (computed, gas phase, 298.15 K)**

**C11H12N2O3 (±0.7 kcal/mol)**

isomer	relative enthalpy (kcal/mol)
NC(=O)/C=C/C(=O)OCc1ccc(N)cc1	0.0
COC(=O)[C@](N)(O)Cc1ccc(C#N)cc1	5.2
CC(=O)NCC(=O)C(=O)Cc1ccncc1	9.1
CC(=O)NC(=O)/C=C/[C@H](O)c1ccncc1	10.1
CC(=O)NC/C=C/c1ccc([N+](=O)[O-])cc1	69.3
C/N=C(\C[C@H]1CO1)c1ccc([N+](=O)[O-])cc1	110.9

**C10H8FNO (±0.2 kcal/mol)**

isomer	relative enthalpy (kcal/mol)
N#C/C=C(\O)Cc1ccc(F)cc1	0.0
N#C/C=C(/O)Cc1ccc(F)cc1	2.1

**C8H18NOP (±0.2 kcal/mol)**

isomer	relative enthalpy (kcal/mol)
CN(/C=C/P(C)C)CCCO	0.0
CN(/C=C\P(C)C)CCCO	2.6